Computed geometry (isolated molecules, Å, at the energy minimum)

28
C8H16N2O2
C -2.5460 0.5782 -1.1471
H 2.5112 -1.9487 -0.3858
H -0.0253 -1.4378 3.2835
H 0.8811 -2.3741 -0.9492
C 0.9670 -1.0038 3.1675
O 0.2188 0.1559 -1.6560
O 2.6591 -2.0743 1.8743
N -1.4713 1.3675 -0.5566
H -3.4510 1.1829 -1.1481
H 2.2233 0.3517 -1.2041
N 0.9778 -1.1078 0.7124
C 1.5090 -1.5671 -0.5584
C -1.2954 2.6070 -1.3014
H 0.8692 0.0798 3.2148
H -2.3260 0.2754 -2.1761
C 1.5126 -0.4133 -1.5384
H 1.6038 -1.3423 3.9768
H -1.0699 -1.1884 0.3081
C -0.3168 -0.4594 0.6189
H -0.5018 3.1965 -0.8455
H -2.7435 -0.3111 -0.5550
C -0.2351 0.6687 -0.4023
H -0.6075 -0.0410 1.5762
H 0.5102 1.3895 -0.0412
H -2.2189 3.1814 -1.2550
C 1.6114 -1.4473 1.8738
H -1.0435 2.4328 -2.3533
H 1.7974 -0.7509 -2.5327

Structure: CC(=O)N1CCO[C@@H](N(C)C)C1

21
C6H11NO3
O 1.7040 -1.6670 1.0097
N 0.7891 -0.1429 -0.3887
C 0.1037 1.1177 -0.5767
O -1.5699 0.7311 1.0276
H 0.4858 1.8753 0.0986
H 0.8985 1.0077 2.1995
H 2.3161 1.4164 1.2250
H -1.7058 -2.0434 -1.6253
C 1.4233 -0.5037 0.7739
H -1.9324 1.8320 -0.6836
C -1.2324 -1.3474 -0.9375
C 0.2446 -1.1948 -1.2328
H 0.3916 -0.9122 -2.2771
H 0.7788 -2.1160 -1.0215
C 1.7942 0.6044 1.7289
H 0.2565 1.4543 -1.6040
H 2.4377 0.1757 2.4889
O -1.9199 -0.1042 -1.1181
C -1.3911 0.9446 -0.3509
H -2.5055 0.5751 1.1785
H -1.3668 -1.7027 0.0856

Structure: CC(=O)N1CCO[C@@H](O)C1

26
C7H13NO4S
C 0.6531 0.5997 1.9696
H -1.4633 0.9509 0.2876
S -1.7116 -1.4277 -1.2096
H 0.7181 -1.4287 2.7099
H 0.2422 3.3429 -1.1066
H 1.9683 3.7439 -1.0426
H 1.4278 2.2283 -1.7849
C -1.4443 -3.1672 -1.1435
C -0.3191 -0.7616 -0.2887
H 1.7345 -1.1255 1.2795
H -0.4596 1.2011 -1.1530
N 0.5745 1.2495 0.6746
C 1.2455 2.9386 -0.9793
H -2.2850 -3.6110 -1.6718
O -1.5333 -0.9712 -2.5584
H 1.5149 0.9998 2.4963
C 1.4118 2.2904 0.3745
C 0.7813 -0.8944 1.7657
O -0.2911 -1.3934 0.9629
H -0.2534 0.8143 2.5420
H -0.5108 -3.4031 -1.6462
O -2.9175 -1.1244 -0.5006
O 2.2582 2.6722 1.1648
H 0.5808 -0.9956 -0.8714
C -0.4898 0.7490 -0.1678
H -1.4320 -3.4768 -0.1032

Structure: CC(=O)N1CCO[C@@H](S(C)(=O)=O)C1

31
C9H18N2O2
H -2.0411 -2.1268 -0.2444
H -1.4582 -2.6903 2.0859
N 0.8824 1.6982 -0.2667
C 2.7806 2.7560 -1.3926
C 1.8205 2.6971 -0.2319
H 3.4676 3.5770 -1.2216
C -3.0473 -0.2824 0.1996
H 0.4208 -2.4748 -0.1288
O 1.9769 -0.3408 -0.8485
H 2.6211 -1.6542 0.5357
N -0.6135 -0.6754 0.3035
H 0.3909 -2.0005 1.5819
H 0.3167 1.6139 0.5644
H -1.9019 -1.0601 2.6126
H 2.2418 2.9249 -2.3249
C 0.4714 -1.6208 0.5665
C 0.9154 0.5568 -1.1363
C -1.9391 -1.2924 0.4709
H -1.2039 0.5523 -1.2926
C -2.1072 -1.8427 1.8814
H -0.4341 -0.9703 -1.7929
O 1.8454 3.4995 0.6817
C -0.4216 -0.1599 -1.0480
H -2.8985 0.6069 0.8131
C 1.8139 -0.9331 0.4312
H -4.0086 -0.7219 0.4600
H 3.3291 1.8201 -1.4855
H 1.9190 -0.1736 1.2110
H 1.0979 0.8778 -2.1592
H -3.1332 -2.1803 2.0172
H -3.1033 0.0197 -0.8429

Structure: CC(=O)N[C@@H]1CN(C(C)C)CCO1

26
C7H13N3O3
C -0.1801 -0.4387 -0.4099
H -0.7007 -1.9085 2.4577
N -0.2809 0.0549 1.9353
N -0.0097 2.3494 1.5447
N 0.6344 -0.7080 -1.5631
H -2.5701 -2.2069 0.8856
H -0.4503 3.2456 1.6519
O -1.6916 1.5828 2.8658
O -1.0391 -1.5419 -0.2531
C 2.0504 -0.0006 -3.4130
H 0.5399 -1.6025 -2.0098
C -1.2428 -1.0220 2.1261
H 3.0882 0.3026 -3.3021
C -0.7403 1.3455 2.1413
C -1.9611 -1.3092 0.8158
H 1.6137 0.5928 -4.2132
H -0.7656 0.4720 -0.5941
C 1.3178 0.3125 -2.1367
H 0.4337 2.1979 0.6531
H -1.9524 -0.7231 2.8917
O 1.3303 1.4267 -1.6297
H 2.0052 -1.0536 -3.6799
H 1.3892 0.5259 0.7412
H -2.6005 -0.4591 0.5562
C 0.6375 -0.2471 0.8571
H 1.1449 -1.1872 1.0813

Structure: CC(=O)N[C@@H]1CN(C(N)=O)CCO1

35
C13H18N2O2
H 2.1030 -1.3402 1.5756
H -0.5022 -1.9633 -0.9166
H 0.8332 -2.4839 1.1348
C -0.5672 2.3735 -2.3897
C 1.0654 -1.4125 1.2425
C -1.5664 -1.0204 3.9605
C 0.1953 0.5711 2.5180
C -1.5232 0.3482 4.1931
C 1.9089 -0.3929 -2.2522
C -1.2283 2.0541 -3.7062
N 0.9755 -0.7222 -0.0376
H -0.6028 2.2099 3.6429
H -2.1732 0.7942 4.9323
H -0.6459 1.3232 -4.2644
H 0.1918 1.5366 -0.7191
O -0.2816 3.5077 -2.0558
H 0.8804 1.1873 1.9511
H 2.9796 -1.0451 -0.5161
C 1.9967 -1.1894 -0.9669
N -0.3232 1.3135 -1.5571
H -1.1081 -0.5915 0.0436
H -2.2219 1.6384 -3.5383
C 0.1554 -0.8028 2.2756
H 2.5951 -0.7862 -2.9983
C -0.4022 -0.0721 -1.9169
H -0.7739 -2.6561 2.8152
H -1.3326 -0.2659 -2.4456
H -1.3165 2.9751 -4.2712
O 0.6121 -0.4794 -2.8273
C -0.7324 -1.5905 3.0018
C -0.3318 -0.9089 -0.6514
H -2.2508 -1.6444 4.5177
C -0.6398 1.1440 3.4679
H 1.8701 -2.2619 -1.1859
H 2.1616 0.6528 -2.0558

Structure: CC(=O)N[C@@H]1CN(Cc2ccccc2)CCO1